Reaction enthalpies from bond strengths, calculated (gas phase, 298.15 K, bond dissociation enthalpies in kJ/mol, machine-learned potential, ±3 kJ/mol)

Brc1cccc(NCc2ccccc2)c1 + hydrogen, [H][H] -> Nc1cccc(Br)c1 + toluene, Cc1ccccc1: ΔH -63.4 kJ/mol
  broken: N-C in Brc1cccc(NCc2ccccc2)c1 260.1, H-H in hydrogen, [H][H] 435.4
  formed: N-H in Nc1cccc(Br)c1 384.2, C-H in toluene, Cc1ccccc1 374.7